Computed geometry and vibrations (gas phase, Å, at the energy minimum):

Fc1cocc1-c1ccccc1, C10H7FO:

19
Fc1cocc1-c1ccccc1 C10H7FO
H 1.2885 3.8065 -2.0317
C -1.3605 -0.0325 0.5634
C -1.9632 -1.0185 1.3351
H -1.9088 0.8628 0.3102
F -0.5607 2.8804 -0.0183
O 1.9130 1.8263 -2.2474
H 2.0764 -0.2198 -2.0155
C 0.3263 2.2354 -0.7738
C 0.0366 -2.3459 1.2116
C 0.5852 0.8279 -0.7293
C 1.5643 0.6553 -1.6606
C -0.0501 -0.1940 0.1069
C -1.2704 -2.1791 1.6586
H 0.5866 -3.2403 1.4674
C 1.1425 2.8004 -1.6909
H -1.7414 -2.9441 2.2589
H -2.9775 -0.8795 1.6811
C 0.6439 -1.3589 0.4479
H 1.6692 -1.4824 0.1266

Frequencies (harmonic, cm-1): 42, 100, 126, 252, 285, 336, 374, 409, 497, 536, 603, 625, 656, 663, 705, 712, 746, 774, 806, 857, 880, 932, 988, 1006, 1014, 1026, 1059, 1072, 1102, 1174, 1202, 1205, 1244, 1269, 1310, 1341, 1357, 1423, 1487, 1527, 1604, 1625, 1656, 1674, 3180, 3187, 3196, 3207, 3214, 3283, 3307
Zero-point energy: 3.897 eV
Entropy at 298.15 K (vibrations below 60 cm^-1 counted as 60): 395.4 J/(mol K)
Rotational constants (GHz): 2.204, 0.624, 0.498

NC[C@](CO)(c1nnns1)C(F)(F)F, C5H7F3N4OS:

21
NC[C@](CO)(c1nnns1)C(F)(F)F C5H7F3N4OS
F 1.3405 -0.3186 -2.4592
C 1.3450 -0.7850 -1.2069
F 2.5337 -0.4957 -0.6747
H 0.3913 1.6703 -1.4226
H -1.2038 -0.0688 -2.0279
F 1.2605 -2.1189 -1.2847
C 0.2468 -0.7365 1.0050
H 1.3266 1.5926 0.0739
S 0.0244 -2.3531 1.4717
N -0.7664 1.9933 0.2733
C 0.3685 1.3433 -0.3841
N 0.4380 0.0328 2.0492
C 0.1959 -0.1879 -0.3966
H -0.6250 1.9671 1.2755
H -2.1450 0.6421 -0.0090
H -1.1561 -1.6577 -1.2563
C -1.1437 -0.5851 -1.0651
H -0.8109 2.9635 -0.0043
O -2.2408 -0.2961 -0.2437
N 0.4121 -0.6738 3.2057
N 0.2084 -1.9278 3.0808

Frequencies (harmonic, cm-1): 35, 61, 98, 130, 158, 163, 192, 237, 288, 298, 311, 329, 342, 369, 389, 483, 532, 569, 579, 616, 653, 681, 734, 744, 760, 870, 924, 935, 962, 990, 1051, 1066, 1093, 1124, 1151, 1193, 1220, 1232, 1247, 1282, 1316, 1324, 1373, 1390, 1436, 1470, 1494, 1508, 1526, 1652, 3022, 3052, 3098, 3112, 3507, 3598, 3604
Zero-point energy: 3.941 eV
Entropy at 298.15 K (vibrations below 60 cm^-1 counted as 60): 470.8 J/(mol K)
Rotational constants (GHz): 0.835, 0.578, 0.483

C=C[C@H](C=O)OC(=O)CP(C)C, C8H13O3P:

25
C=C[C@H](C=O)OC(=O)CP(C)C C8H13O3P
C 0.7046 -0.9198 1.9573
H 1.4356 -1.6426 2.3141
H -0.2618 2.8721 -0.8523
C -2.0728 -0.3715 1.5564
C 0.0411 0.3051 -2.0907
C 1.5048 3.3468 -1.8968
H 1.9733 0.8172 -1.3723
H -0.9002 -2.3744 -0.1719
H 2.4460 2.9990 -2.3010
H -2.0086 0.5022 2.2045
O -0.9369 -0.3155 -1.7682
H -0.2533 -3.6207 0.9143
C 0.9389 1.0547 -1.1169
C -1.0281 -2.8651 0.7918
O 1.5913 -1.3044 -0.2415
C 1.0488 -0.5746 0.5493
H 0.3404 0.4149 -3.1471
C 0.6781 2.5208 -1.2601
H 1.2628 4.3912 -2.0246
H 0.7376 -0.0326 2.5877
H -1.9957 -3.3664 0.8103
P -0.9760 -1.6928 2.2009
O 0.6625 0.6871 0.2282
H -1.8353 -0.0884 0.5329
H -3.0972 -0.7422 1.5959

Frequencies (harmonic, cm-1): 39, 60, 72, 88, 101, 115, 152, 159, 195, 206, 235, 254, 277, 300, 322, 368, 393, 455, 563, 652, 676, 708, 729, 776, 786, 805, 844, 856, 914, 934, 955, 959, 974, 979, 1009, 1020, 1111, 1146, 1191, 1224, 1266, 1294, 1314, 1325, 1339, 1363, 1404, 1452, 1461, 1463, 1473, 1478, 1484, 1692, 1779, 1797, 2950, 3036, 3037, 3069, 3076, 3120, 3125, 3135, 3141, 3142, 3151, 3175, 3246
Zero-point energy: 5.418 eV
Entropy at 298.15 K (vibrations below 60 cm^-1 counted as 60): 504.0 J/(mol K)
Rotational constants (GHz): 1.476, 0.476, 0.469

ONc1cc(Br)ccc1C(F)(F)F, C7H5BrF3NO:

18
ONc1cc(Br)ccc1C(F)(F)F C7H5BrF3NO
C 0.8319 0.4212 -2.1046
F 1.5142 -1.3056 2.0744
C 1.5702 -0.0670 1.5718
N -1.2641 -0.4755 1.4369
C 1.4971 0.3287 -0.8892
O -2.6598 -0.2634 1.3317
Br -1.4772 0.3578 -3.7444
C -0.5834 -0.1259 0.2600
F 1.0732 0.7502 2.5253
H -0.9524 0.0661 2.2313
C 0.8104 0.0571 0.2862
F 2.8572 0.2450 1.4331
H -3.0249 -1.1343 1.5065
H 1.3670 0.6309 -3.0172
C -1.2578 -0.0328 -0.9551
C -0.5412 0.2360 -2.1114
H -2.3269 -0.1574 -0.9829
H 2.5666 0.4687 -0.8525

Frequencies (harmonic, cm-1): 48, 70, 102, 143, 167, 188, 213, 227, 316, 341, 366, 400, 430, 470, 495, 559, 590, 610, 630, 686, 732, 764, 798, 830, 893, 936, 973, 1048, 1067, 1112, 1147, 1162, 1210, 1265, 1287, 1326, 1350, 1399, 1449, 1499, 1535, 1623, 1656, 3216, 3229, 3248, 3553, 3820
Zero-point energy: 3.173 eV
Entropy at 298.15 K (vibrations below 60 cm^-1 counted as 60): 457.8 J/(mol K)
Rotational constants (GHz): 1.147, 0.288, 0.240

OCCN1CC[C@H](NO)[C@@H]1C(F)(F)F, C7H13F3N2O2:

27
OCCN1CC[C@H](NO)[C@@H]1C(F)(F)F C7H13F3N2O2
C 1.5994 -1.0886 -0.5481
H 0.2413 -1.4541 1.0110
H -3.0882 0.3941 -1.4680
C -1.7613 -0.9834 -0.4741
H -1.6714 1.3166 0.7600
H -1.0113 -0.3057 -2.6129
N 2.3030 0.7726 1.6962
H 2.9202 0.6695 0.8974
C 0.4141 1.8100 0.4957
F 2.5960 -1.6887 0.1061
H 0.3445 0.5285 2.2007
F 1.1094 -1.9727 -1.4223
H -1.4050 -2.0006 -0.6310
H -3.4499 -1.3073 -1.7543
N -0.6046 -0.1043 -0.4067
H -2.3485 -0.9556 0.4566
H 2.9243 0.1017 3.3506
C 0.5141 -0.5943 0.3945
H -1.2814 1.8367 -0.8865
C -2.6388 -0.5885 -1.6468
O -1.9020 -0.5882 -2.8504
C -0.9066 1.2797 -0.0294
H 0.3027 2.6896 1.1240
O 2.6432 -0.3360 2.5446
H 1.0884 2.0459 -0.3272
F 2.1421 -0.0872 -1.2619
C 0.9263 0.6106 1.2821

Frequencies (harmonic, cm-1): 43, 47, 66, 112, 131, 155, 179, 192, 224, 262, 307, 310, 342, 355, 409, 438, 461, 488, 523, 541, 589, 611, 634, 728, 828, 857, 898, 903, 924, 943, 967, 1008, 1023, 1082, 1102, 1107, 1136, 1152, 1175, 1189, 1201, 1212, 1246, 1248, 1262, 1287, 1296, 1308, 1323, 1338, 1370, 1372, 1390, 1401, 1408, 1433, 1449, 1494, 1499, 1501, 1528, 1534, 2952, 2958, 3008, 3050, 3068, 3077, 3092, 3093, 3104, 3140, 3496, 3762, 3835
Zero-point energy: 5.962 eV
Entropy at 298.15 K (vibrations below 60 cm^-1 counted as 60): 488.5 J/(mol K)
Rotational constants (GHz): 1.070, 0.516, 0.416

CS[C@H]1Cc2nsnc2C[C@@]1(O)C(N)(N)OCc1ncns1, C11H16N6O2S3:

38
CS[C@H]1Cc2nsnc2C[C@@]1(O)C(N)(N)OCc1ncns1 C11H16N6O2S3
N 0.9859 1.2369 2.3934
C -3.1213 -0.2277 1.5172
C -1.0971 -0.3690 -0.4723
C 0.7005 0.3449 1.2999
H 2.0808 -0.9072 2.0860
H -2.5319 1.0203 -1.2885
O 1.3403 0.8787 0.1196
H 0.4464 2.0871 2.2941
O -1.1387 1.7355 0.6726
H -0.0264 -2.0531 -2.5597
H -2.7855 -0.6369 -1.8089
C -3.4977 -0.1991 0.1464
N 1.1486 -0.9439 1.6999
C -0.7994 0.3636 0.8635
C -1.7023 -0.1440 1.9812
C -0.8265 -2.6017 -2.0665
N -4.7983 -0.3178 -0.0491
H 2.8988 2.1690 0.6067
H -0.6103 -3.6661 -2.1143
H -1.7742 -2.4143 -2.5646
C -2.5086 -0.0186 -0.9571
S -5.4836 -0.4508 1.4231
N -4.1422 -0.3629 2.3440
H 3.2135 0.4632 0.9144
H -0.5228 2.0780 0.0147
H 1.0823 -1.6280 0.9593
H -1.6348 0.5286 2.8350
N 3.7192 0.4520 -3.4584
H -1.3585 -1.1276 2.3035
H -0.3655 -0.0356 -1.2083
S 2.4536 0.2654 -2.4182
H 0.7320 0.7954 3.2659
S -0.9021 -2.1754 -0.3185
C 2.7196 1.1606 0.2349
H 5.6172 1.2715 -3.2853
C 3.3031 1.0036 -1.1286
N 4.5028 1.3805 -1.4826
C 4.6833 1.0450 -2.7945

Frequencies (harmonic, cm-1): 6, 29, 39, 44, 52, 76, 100, 133, 150, 168, 180, 195, 214, 228, 241, 246, 268, 276, 303, 341, 343, 364, 381, 414, 424, 471, 480, 500, 526, 528, 534, 563, 572, 620, 630, 635, 649, 684, 697, 722, 739, 764, 785, 803, 813, 816, 841, 860, 871, 891, 920, 929, 937, 975, 980, 991, 998, 1016, 1034, 1060, 1094, 1111, 1158, 1185, 1192, 1202, 1205, 1214, 1235, 1254, 1255, 1292, 1303, 1310, 1338, 1346, 1359, 1368, 1376, 1388, 1423, 1440, 1468, 1471, 1478, 1483, 1490, 1496, 1552, 1553, 1643, 1658, 3046, 3048, 3062, 3065, 3081, 3097, 3113, 3116, 3137, 3148, 3232, 3512, 3518, 3610, 3618, 3774
Zero-point energy: 7.908 eV
Entropy at 298.15 K (vibrations below 60 cm^-1 counted as 60): 629.2 J/(mol K)
Rotational constants (GHz): 0.508, 0.127, 0.115